## Computed deprotonation enthalpies of CC(=O)C(c1ccccc1)P(C)C (gas phase, 298.15 K, from a machine-learned potential, ±2 kJ/mol)

ion formed: atom | deprotonation enthalpy (kJ/mol)
- CC(=O)[C-](c1ccccc1)P(C)C: C | 1459
- [CH2-]C(=O)C(c1ccccc1)P(C)C: C | 1502